Vibrations (calculated, isolated molecules, harmonic)

COC[C@@H](COc1ccccc1)OC(C)=O, C12H16O4:

Frequencies (harmonic, cm-1): 28, 34, 40, 54, 59, 85, 87, 107, 135, 194, 204, 235, 240, 251, 294, 336, 419, 426, 471, 499, 515, 537, 607, 618, 624, 665, 702, 764, 830, 838, 874, 899, 933, 976, 980, 996, 1003, 1014, 1039, 1045, 1072, 1093, 1106, 1115, 1139, 1170, 1171, 1184, 1192, 1196, 1240, 1252, 1275, 1287, 1295, 1332, 1352, 1360, 1367, 1411, 1435, 1447, 1481, 1483, 1487, 1492, 1501, 1511, 1513, 1530, 1536, 1637, 1653, 1802, 2982, 3001, 3018, 3041, 3060, 3067, 3085, 3116, 3142, 3146, 3183, 3183, 3190, 3205, 3212, 3220
Zero-point energy: 698 kJ/mol
Entropy at 298.15 K (vibrations below 60 cm^-1 counted as 60): 555.3 J/(mol K)
Rotational constants (GHz): 0.726, 0.266, 0.206

COC[C@@H](Cc1ccc(N)cc1)OC(C)=O, C12H17NO3:

Frequencies (harmonic, cm-1): 26, 40, 42, 54, 63, 76, 102, 109, 153, 180, 233, 241, 267, 280, 314, 332, 346, 405, 418, 429, 452, 510, 558, 610, 618, 632, 652, 675, 737, 792, 833, 839, 857, 864, 909, 938, 958, 975, 981, 1035, 1037, 1051, 1073, 1094, 1103, 1134, 1143, 1176, 1188, 1198, 1206, 1237, 1248, 1284, 1294, 1303, 1327, 1340, 1357, 1386, 1396, 1414, 1435, 1472, 1480, 1481, 1488, 1494, 1500, 1504, 1521, 1559, 1633, 1657, 1675, 1791, 2988, 2995, 3031, 3048, 3066, 3066, 3076, 3124, 3140, 3142, 3163, 3166, 3180, 3181, 3184, 3567, 3669
Zero-point energy: 730 kJ/mol
Entropy at 298.15 K (vibrations below 60 cm^-1 counted as 60): 556.9 J/(mol K)
Rotational constants (GHz): 0.850, 0.285, 0.226